Calculated electron affinities of radicals (gas phase, 298.15 K, ±2 kJ/mol)

radical	anion	electron affinity (kJ/mol)
C#Cc1cc(N(C)C)ccc1NC([CH2])=O	C#Cc1cc(N(C)C)ccc1NC([CH2-])=O	187
C#Cc1cc(SC)ccc1C([CH2])=O	C#Cc1cc(SC)ccc1C([CH2-])=O	206
C#Cc1cc(N(C)C)ccc1[N]C(C)=O	C#Cc1cc(N(C)C)ccc1[N-]C(C)=O	240
[C]#Cc1cc(N(C)C)ccc1NC(C)=O	[C-]#Cc1cc(N(C)C)ccc1NC(C)=O	321
[C]#Cc1cc(SC)ccc1C=C	[C-]#Cc1cc(SC)ccc1C=C	322
[C]#Cc1cc(SC)ccc1C(C)=O	[C-]#Cc1cc(SC)ccc1C(C)=O	355